## Calculated conformers (gas phase, atoms numbered as in the SMILES, hydrogens last, from a machine-learned potential, ±0.4 kJ/mol)

### C[P@](C/C=N\O)c1cnoc1

{"conformer": "1", "shape": "C1-P2-C3-C4 -51°; P2-C3-C4-N5 98°; C4-N5-O6-H18 177°; C1-P2-C7-C8 -174°", "delta_e_kj_per_mol": 0.00}
{"conformer": "2", "shape": "C1-P2-C3-C4 -48°; P2-C3-C4-N5 -98°; C4-N5-O6-H18 178°; C1-P2-C7-C8 39°", "delta_e_kj_per_mol": 1.27}
{"conformer": "3", "shape": "C1-P2-C3-C4 -171°; P2-C3-C4-N5 106°; C4-N5-O6-H18 -178°; C1-P2-C7-C8 48°", "delta_e_kj_per_mol": 1.43}
{"conformer": "4", "shape": "C1-P2-C3-C4 -176°; P2-C3-C4-N5 126°; C4-N5-O6-H18 178°; C1-P2-C7-C8 -86°", "delta_e_kj_per_mol": 2.98}
{"conformer": "5", "shape": "C1-P2-C3-C4 -172°; P2-C3-C4-N5 -88°; C4-N5-O6-H18 -180°; C1-P2-C7-C8 42°", "delta_e_kj_per_mol": 4.96}

### C[P@](C/C=N/O)c1ncn(C(=O)N[C@H]2CCCc3ncncc32)n1

{"conformer": "1", "shape": "C1-P2-C3-C4 -50°; P2-C3-C4-N5 105°; C4-N5-O6-H31 -179°; C1-P2-C7-N8 155°; C9-N10-C11-O12 0°", "delta_e_kj_per_mol": 0.00}
{"conformer": "2", "shape": "C1-P2-C3-C4 -52°; P2-C3-C4-N5 -104°; C4-N5-O6-H31 173°; C1-P2-C7-N8 -177°; C9-N10-C11-O12 5°", "delta_e_kj_per_mol": 3.85}
{"conformer": "3", "shape": "C1-P2-C3-C4 80°; P2-C3-C4-N5 -109°; C4-N5-O6-H31 179°; C1-P2-C7-N8 159°; C9-N10-C11-O12 0°", "delta_e_kj_per_mol": 3.92}
{"conformer": "4", "shape": "C1-P2-C3-C4 78°; P2-C3-C4-N5 -111°; C4-N5-O6-H31 179°; C1-P2-C7-N8 -56°; C9-N10-C11-O12 -1°", "delta_e_kj_per_mol": 10.81}
{"conformer": "5", "shape": "C1-P2-C3-C4 80°; P2-C3-C4-N5 -12°; C4-N5-O6-H31 -178°; C1-P2-C7-N8 157°; C9-N10-C11-O12 0°", "delta_e_kj_per_mol": 12.49}

### C[P@](C/C=N/O)c1ncn(C(=O)N[C@@H]2CCCc3ncncc32)n1

{"conformer": "1", "shape": "C1-P2-C3-C4 -44°; P2-C3-C4-N5 -118°; C4-N5-O6-H31 177°; C1-P2-C7-N8 -41°; C9-N10-C11-O12 -3°; hydrogen bond O6-H···N21 1.92 Å", "delta_e_kj_per_mol": 0.00}
{"conformer": "2", "shape": "C1-P2-C3-C4 -42°; P2-C3-C4-N5 -122°; C4-N5-O6-H31 174°; C1-P2-C7-N8 -47°; C9-N10-C11-O12 -6°; hydrogen bond O6-H···N21 1.95 Å", "delta_e_kj_per_mol": 5.20}
{"conformer": "3", "shape": "C1-P2-C3-C4 -51°; P2-C3-C4-N5 105°; C4-N5-O6-H31 -178°; C1-P2-C7-N8 159°; C9-N10-C11-O12 2°", "delta_e_kj_per_mol": 19.86}
{"conformer": "4", "shape": "C1-P2-C3-C4 -52°; P2-C3-C4-N5 -107°; C4-N5-O6-H31 178°; C1-P2-C7-N8 -2°; C9-N10-C11-O12 -2°", "delta_e_kj_per_mol": 24.82}
{"conformer": "5", "shape": "C1-P2-C3-C4 -179°; P2-C3-C4-N5 -114°; C4-N5-O6-H31 -179°; C1-P2-C7-N8 -60°; C9-N10-C11-O12 2°", "delta_e_kj_per_mol": 26.01}

### C[P@](C/C=N\O)c1ncn(C(=O)N[C@@H]2CCCc3ncncc32)n1

{"conformer": "1", "shape": "C1-P2-C3-C4 -39°; P2-C3-C4-N5 97°; C4-N5-O6-H31 178°; C1-P2-C7-N8 39°; C9-N10-C11-O12 2°", "delta_e_kj_per_mol": 0.00}
{"conformer": "2", "shape": "C1-P2-C3-C4 -179°; P2-C3-C4-N5 -88°; C4-N5-O6-H31 180°; C1-P2-C7-N8 -61°; C9-N10-C11-O12 1°", "delta_e_kj_per_mol": 1.26}
{"conformer": "3", "shape": "C1-P2-C3-C4 78°; P2-C3-C4-N5 -103°; C4-N5-O6-H31 -178°; C1-P2-C7-N8 -5°; C9-N10-C11-O12 3°", "delta_e_kj_per_mol": 2.17}
{"conformer": "4", "shape": "C1-P2-C3-C4 178°; P2-C3-C4-N5 -91°; C4-N5-O6-H31 -180°; C1-P2-C7-N8 151°; C9-N10-C11-O12 1°", "delta_e_kj_per_mol": 2.35}
{"conformer": "5", "shape": "C1-P2-C3-C4 69°; P2-C3-C4-N5 86°; C4-N5-O6-H31 -180°; C1-P2-C7-N8 -60°; C9-N10-C11-O12 -1°", "delta_e_kj_per_mol": 4.43}

### C[P@](C/C=N/c1cccnc1)O[C@@]1([Si](C)(C)CN)CC[C@H](CO)C1

{"conformer": "1", "shape": "C1-P2-C3-C4 -163°; P2-C3-C4-N5 -95°; C4-N5-C6-C7 -138°; C1-P2-O12-C13 -114°; P2-O12-C13-Si14 -72°", "delta_e_kj_per_mol": 0.00}
{"conformer": "2", "shape": "C1-P2-C3-C4 -65°; P2-C3-C4-N5 -111°; C4-N5-C6-C7 134°; C1-P2-O12-C13 -134°; P2-O12-C13-Si14 101°; hydrogen bond N18-H···O12 2.28 Å", "delta_e_kj_per_mol": 1.18}
{"conformer": "3", "shape": "C1-P2-C3-C4 83°; P2-C3-C4-N5 -101°; C4-N5-C6-C7 -46°; C1-P2-O12-C13 -129°; P2-O12-C13-Si14 -76°", "delta_e_kj_per_mol": 3.79}
{"conformer": "4", "shape": "C1-P2-C3-C4 -179°; P2-C3-C4-N5 -105°; C4-N5-C6-C7 -139°; C1-P2-O12-C13 -113°; P2-O12-C13-Si14 -86°", "delta_e_kj_per_mol": 4.49}
{"conformer": "5", "shape": "C1-P2-C3-C4 -55°; P2-C3-C4-N5 -115°; C4-N5-C6-C7 -140°; C1-P2-O12-C13 -102°; P2-O12-C13-Si14 169°", "delta_e_kj_per_mol": 10.15}

### C[P@](C/C=N\c1cccnc1)O[C@]1([Si](C)(C)CN)CC[C@H](CO)C1

{"conformer": "1", "shape": "C1-P2-C3-C4 -42°; P2-C3-C4-N5 -126°; C4-N5-C6-C7 -121°; C1-P2-O12-C13 -118°; P2-O12-C13-Si14 68°; hydrogen bond O23-H···N10 2.04 Å", "delta_e_kj_per_mol": 0.00}
{"conformer": "2", "shape": "C1-P2-C3-C4 -165°; P2-C3-C4-N5 -102°; C4-N5-C6-C7 -120°; C1-P2-O12-C13 -135°; P2-O12-C13-Si14 77°", "delta_e_kj_per_mol": 11.62}
{"conformer": "3", "shape": "C1-P2-C3-C4 -37°; P2-C3-C4-N5 -115°; C4-N5-C6-C7 -101°; C1-P2-O12-C13 -126°; P2-O12-C13-Si14 72°", "delta_e_kj_per_mol": 13.89}
{"conformer": "4", "shape": "C1-P2-C3-C4 -167°; P2-C3-C4-N5 -100°; C4-N5-C6-C7 74°; C1-P2-O12-C13 -133°; P2-O12-C13-Si14 176°", "delta_e_kj_per_mol": 14.92}